## Computed tautomeric equilibria (gas phase, 298.15 K, machine-learned potential, ±0.4 kcal/mol)

tautomer A: tautomer B | ΔH (A to B) (kcal/mol) | ΔG (A to B) (kcal/mol)
C=C(O)NC(C)=C=O: CC(=O)NC(C)=C=O | -24.7 | -24.4
CC(=C=O)N=C(C)O: CC(=O)NC(C)=C=O | -11.0 | -11.4
CC(=O)N=CC(S)=CO: CC(=O)NCC(S)=C=O | 0.3 | -1.2
C=C(O)NCC(S)=C=O: CC(=O)NCC(S)=C=O | -25.0 | -25.7
CC(O)=NC=C(S)C=O: CC(=O)NCC(S)=C=O | -1.8 | -3.1
CC(O)=NCC(=S)C=O: CC(=O)NCC(S)=C=O | -12.6 | -14.5